# Proton affinities of C=C(C)CN=C=S, calculated (isolated molecules, 298.15 K, ±0.4 kcal/mol)

| ion formed | atom | proton affinity (kcal/mol) |
| --- | --- | --- |
| C=C(C)C[NH+]=C=S | N | 194.6 |
| C=C(C)CN=C=[SH+] | S | 192.1 |